Tautomers (calculated, gas phase, 298.15 K, machine-learned potential, ±2 kJ/mol):

tautomer A,tautomer B,ΔH (A to B) (kJ/mol),ΔG (A to B) (kJ/mol)
C#CCC=CC=NC(=O)O,C#CC=CCC=NC(=O)O,7,6
C#CCC=CC=NC(=O)O,C#CC=CC=CN=C(O)O,30,30
C#CCC=CC=NC(=O)O,C#CC=CC=CNC(=O)O,-49,-48
CN(CS)C(=O)CC1CC1,CN(CS)C(O)=CC1CC1,86,88
O=C1NC(C2CO2)C1c1cccs1,OC1=NC(C2CO2)C1c1cccs1,65,65
O=C1NC(C2CO2)C1c1cccs1,OC1=C(c2cccs2)C(C2CO2)N1,108,106
CS(=O)(=O)CCc1cccc(O)c1,CS(=O)(=O)CCC1=CC(=O)CC=C1,78,72
CS(=O)(=O)CCc1cccc(O)c1,CS(=O)(=O)CC=C1C=C(O)C=CC1,116,112
CS(=O)(=O)CCc1cccc(O)c1,CS(=O)(=O)CC=C1CC=CC(=O)C1,90,88
CS(=O)(=O)CCc1cccc(O)c1,CS(=O)(=O)CC=C1C=CCC(O)=C1,99,96